Computed reaction enthalpies from bond strengths (isolated molecules, 298.15 K, bond dissociation enthalpies in kJ/mol, from a machine-learned potential, ±2 kJ/mol):

CS(=O)(=O)c1ccc(-c2ccccc2)[nH]1 + O (water) -> CS(=O)(=O)c1ccc(O)[nH]1 + c1ccccc1 (benzene)
Broken: C-C in CS(=O)(=O)c1ccc(-c2ccccc2)[nH]1 530.0, O-H in O (water) 496.4
Formed: C-O in CS(=O)(=O)c1ccc(O)[nH]1 487.5, C-H in c1ccccc1 (benzene) 471.0
ΔH = 1026.4 - 958.5 = 67.9 kJ/mol

C=Cc1ccncc1CC + OO (hydrogen peroxide) -> CCc1cnccc1O + C=CO (vinyl alcohol)
Broken: C-C in C=Cc1ccncc1CC 478.1, O-O in OO (hydrogen peroxide) 209.5
Formed: C-O in CCc1cnccc1O 470.7, C-O in C=CO (vinyl alcohol) 458.8
ΔH = 687.6 - 929.5 = -241.9 kJ/mol